# Computed conformers (gas phase, atoms numbered as in the SMILES, hydrogens last, machine-learned potential, ±0.4 kJ/mol)

## C=CC[C@@H](C#N)CN

conformer: shape | ΔE (kJ/mol)
- 1: C1-C2-C3-C4 116°; C2-C3-C4-C5 61°; C3-C4-C7-N8 -179°; C4-C7-N8-H17 -59° | 0.0
- 2: C1-C2-C3-C4 120°; C2-C3-C4-C5 178°; C3-C4-C7-N8 -60°; C4-C7-N8-H17 -56° | 1.1
- 3: C1-C2-C3-C4 119°; C2-C3-C4-C5 61°; C3-C4-C7-N8 -65°; C4-C7-N8-H17 61° | 1.4
- 4: C1-C2-C3-C4 120°; C2-C3-C4-C5 171°; C3-C4-C7-N8 179°; C4-C7-N8-H17 -61° | 1.4
- 5: C1-C2-C3-C4 -116°; C2-C3-C4-C5 -59°; C3-C4-C7-N8 63°; C4-C7-N8-H17 -162° | 1.8

## C#CCC(=C=O)C[S@@](C)=O

- 1: C2-C3-C4-C5 116°; C3-C4-C7-S8 -79°; C4-C7-S8-C9 -66° | 0.0
- 2: C2-C3-C4-C5 121°; C3-C4-C7-S8 137°; C4-C7-S8-C9 -67° | 1.5
- 3: C2-C3-C4-C5 -4°; C3-C4-C7-S8 75°; C4-C7-S8-C9 -174° | 3.0
- 4: C2-C3-C4-C5 127°; C3-C4-C7-S8 -77°; C4-C7-S8-C9 -179° | 3.3
- 5: C2-C3-C4-C5 -118°; C3-C4-C7-S8 76°; C4-C7-S8-C9 75° | 4.1

## CN(C)C/C=C/N

- 1: C1-N2-C4-C5 171°; N2-C4-C5-C6 123°; C5-C6-N7-H18 147° | 0.0
- 2: C1-N2-C4-C5 -62°; N2-C4-C5-C6 113°; C5-C6-N7-H18 149° | 5.7
- 3: C1-N2-C4-C5 74°; N2-C4-C5-C6 21°; C5-C6-N7-H18 17° | 6.2
- 4: C1-N2-C4-C5 61°; N2-C4-C5-C6 107°; C5-C6-N7-H18 19° | 6.5
- 5: C1-N2-C4-C5 -67°; N2-C4-C5-C6 -3°; C5-C6-N7-H18 -146° | 22.3